# Electron affinities of radicals (calculated, isolated molecules, 298.15 K, ±2 kJ/mol)

radical                            anion                               electron affinity (kJ/mol)
C[Si](C)(C)C1C=CC([CH]C(=O)O)C=C1  C[Si](C)(C)C1C=CC([CH-]C(=O)O)C=C1  187
C[Si](C)(C)C1C=CC(CC([O])=O)C=C1   C[Si](C)(C)C1C=CC(CC(=O)[O-])C=C1   338
[CH2]C(=O)C1CN1OC(F)(F)F           [CH2-]C(=O)C1CN1OC(F)(F)F           231
[C]#CCC(=O)Nc1cccc(Br)c1           [C-]#CCC(=O)Nc1cccc(Br)c1           369
C#C[CH]C(=O)Nc1cccc(Br)c1          C#C[CH-]C(=O)Nc1cccc(Br)c1          234
C#CCC(=O)[N]c1cccc(Br)c1           C#CCC(=O)[N-]c1cccc(Br)c1           302